**Computed geometry (isolated molecules, Å, at the energy minimum)**

C#Cc1cc(O)cc(C#C)c1, C10H6O

17
C#Cc1cc(O)cc(C#C)c1
H -1.134 2.187 0.934
C -2.296 -0.184 1.253
C -3.346 -0.396 1.808
C 0.645 1.616 -0.134
C -0.325 -0.989 0.045
O 1.168 2.867 -0.252
C -1.051 0.066 0.594
C 1.376 0.571 -0.686
C -0.564 1.374 0.505
C 1.637 -1.813 -1.164
H -4.270 -0.588 2.295
H 2.314 0.779 -1.178
H 2.812 -3.531 -2.064
C 2.263 -2.726 -1.643
H 0.580 3.496 0.170
H -0.700 -1.998 0.113
C 0.889 -0.732 -0.596

Rotational constants (GHz): 1.419, 0.910, 0.554

CN(C)[C@H]1C=CCC[C@H]1C(C)(C)C, C12H23N

36
CN(C)[C@H]1C=CCC[C@H]1C(C)(C)C
H -2.111 -0.207 -2.029
H 0.096 2.966 2.685
C 0.035 -0.304 -1.690
C 0.370 0.475 -2.967
H 2.087 -0.962 -1.380
H -1.312 -1.579 -2.796
H -1.594 -1.596 -1.054
H -1.857 0.178 0.434
C 1.317 1.318 -0.128
H 0.865 -2.013 -0.639
C -1.662 -1.705 1.931
C -0.717 1.233 1.850
H -0.355 1.271 -3.143
C 1.092 -1.392 -1.503
C -1.331 -0.960 -1.897
H 1.944 0.600 0.399
C -0.809 0.213 0.740
N -0.530 -1.163 1.199
H -1.465 -2.749 2.173
C 0.123 2.269 1.855
H 0.347 -0.196 -3.827
H 0.680 -0.738 2.914
H 1.119 -2.031 -2.388
H 1.363 0.921 -2.928
H 0.791 -2.375 2.241
C -0.029 0.693 -0.505
H 1.555 -1.033 1.404
H 2.053 2.873 1.183
H -1.389 1.101 2.691
H -1.871 -1.179 2.874
C 0.684 -1.321 1.984
H 1.864 1.610 -1.024
H 0.739 3.376 0.147
H -0.643 1.528 -0.871
C 1.105 2.541 0.755
H -2.556 -1.662 1.309

Rotational constants (GHz): 0.946, 0.758, 0.538

CN(C)[C@H]1C=CCC[C@@H]1C(C)(C)C, C12H23N

36
CN(C)[C@H]1C=CCC[C@@H]1C(C)(C)C
H 1.855 -2.420 -2.363
C -0.115 1.758 1.134
C -1.658 -1.738 0.399
H -1.230 0.703 -0.337
H 2.570 -0.808 -2.465
C 1.312 1.422 -1.238
C -0.142 -0.742 -2.528
C 0.298 -1.426 1.910
H -2.306 -1.088 2.806
H 0.810 1.632 1.705
C -0.878 -0.718 1.236
H 0.409 3.820 0.768
H -1.321 0.338 3.107
C 2.008 -1.492 -1.812
H -2.533 -1.269 -0.057
H 0.914 -1.949 1.178
C -0.404 0.471 0.347
H 1.277 3.491 -1.551
H -0.906 1.959 1.851
C -1.834 -0.228 2.330
C 0.856 0.184 -0.495
H 2.623 -1.711 -0.939
H -1.035 -2.159 -0.385
H -0.074 -2.164 2.622
H -1.118 -0.396 -2.197
H 0.262 -0.004 -3.236
H 1.649 -0.090 0.208
H 0.927 -0.724 2.460
H 1.989 1.265 -2.070
N 0.723 -0.976 -1.386
C 0.926 2.663 -0.945
H -2.626 0.399 1.915
H -2.012 -2.547 1.040
H -0.282 -1.682 -3.061
C 0.024 2.963 0.211
H -0.961 3.263 -0.161

Rotational constants (GHz): 0.902, 0.777, 0.514

C=C/C=C(\B(O)O)C(=O)OC(C)=O, C7H9BO5

22
C=C/C=C(\B(O)O)C(=O)OC(C)=O
H 0.533 0.764 3.117
O 0.627 -2.041 -1.198
H -0.517 1.257 0.247
H -0.069 0.573 -4.195
O -0.220 0.002 -1.585
H -1.825 0.389 -4.427
O 1.514 -1.188 2.889
C -0.535 2.484 2.521
C -0.011 0.671 1.006
C 0.498 -0.535 0.646
H 1.396 -2.905 0.250
H -0.513 2.959 3.490
H 1.962 -1.903 3.347
C 0.308 -0.966 -0.753
O -1.750 -1.371 -2.543
C -1.043 0.613 -3.711
C -1.075 -0.392 -2.606
O 1.640 -2.772 1.178
H -1.170 1.615 -3.306
H -1.035 3.009 1.718
C 0.035 1.287 2.316
B 1.249 -1.548 1.600

Rotational constants (GHz): 1.058, 0.516, 0.364

O=S(=O)(N[C@H]1CC[C@H]2OCC[C@H]2C1)c1nc[nH]n1, C10H16N4O3S

34
O=S(=O)(N[C@H]1CC[C@H]2OCC[C@H]2C1)c1nc[nH]n1
C 1.903 0.979 0.556
C 1.536 0.574 1.981
C -2.840 -0.135 -2.052
O -0.547 0.342 -3.107
H 0.256 -1.827 1.225
N -4.490 0.225 -0.859
H -5.081 0.205 -0.047
H -5.583 1.363 -2.296
C 1.382 -0.023 -0.472
H 4.449 -0.019 2.335
S -1.283 -0.772 -2.616
N -3.292 -0.395 -0.838
H 3.901 0.783 -0.323
C 3.428 0.933 0.646
H 1.733 1.417 2.658
H 0.018 -0.332 3.178
C -4.693 0.810 -2.052
H -1.380 -1.150 1.245
O -1.579 -1.904 -3.424
O 2.435 -0.491 2.279
H 1.934 -0.963 -0.388
H 1.534 1.980 0.327
C 0.112 0.098 2.180
C -0.092 -0.333 -0.267
H 3.812 1.859 1.073
N -3.660 0.604 -2.841
H -0.544 0.972 2.142
N -0.557 -1.298 -1.277
H -0.674 0.589 -0.367
H 1.540 0.359 -1.480
H 3.949 -1.157 1.076
H -0.978 -2.144 -0.922
C 3.672 -0.244 1.603
C -0.324 -0.907 1.121

Rotational constants (GHz): 0.836, 0.215, 0.192

O=S(=O)(N[C@H]1CC[C@H]2OCC[C@@H]2C1)c1nc[nH]n1, C10H16N4O3S

34
O=S(=O)(N[C@H]1CC[C@H]2OCC[C@@H]2C1)c1nc[nH]n1
C 0.104 -0.460 1.468
C -0.475 4.185 1.068
O -0.509 -1.089 -2.874
C -0.574 2.011 0.121
N 0.784 -0.457 -0.881
H -0.764 -0.633 2.108
C -1.291 3.351 0.062
C -0.213 1.966 1.591
H -1.303 3.798 -0.930
H -0.950 -1.382 -0.152
H 0.240 4.841 0.572
N 0.429 -4.037 -2.525
H 1.689 1.042 1.328
H -2.220 0.635 0.268
C -0.389 -0.461 0.019
H -1.132 1.782 2.174
O 1.981 -1.102 -2.920
C 0.768 0.859 1.887
C 0.748 -3.002 -1.707
H -1.114 4.790 1.712
N 1.111 -3.330 -0.479
H 0.779 -1.305 1.611
S 0.747 -1.313 -2.247
H 1.689 -0.505 -0.434
C 0.615 -5.077 -1.740
H -1.535 0.734 -1.355
H 0.471 -6.110 -2.004
C -1.288 0.742 -0.295
H 1.236 -5.221 0.292
N 1.019 -4.675 -0.522
H 1.029 0.828 2.944
O 0.277 3.262 1.876
H 0.364 2.088 -0.437
H -2.322 3.239 0.400

Rotational constants (GHz): 0.953, 0.207, 0.187